Computed electron affinities of radicals (isolated molecules, 298.15 K, ±2 kJ/mol)

radical	anion	electron affinity (kJ/mol)
COc1ncccc1[NH]	COc1ncccc1[NH-]	164
[CH2]S(=O)c1ccccn1	[CH2-]S(=O)c1ccccn1	178
[CH2]S(=O)c1cccnc1	[CH2-]S(=O)c1cccnc1	212
CSc1ncccc1[O]	CSc1ncccc1[O-]	242